## Isomers (computed, isolated molecules, 298.15 K)

### C7H12N2O3 (±0.2 kcal/mol)

isomer,relative enthalpy (kcal/mol)
NC[C@@H]1C(=O)NC(=O)[C@H]1CCO,0.0
NC[C@@H]1C(=O)NC(=O)[C@@H]1CCO,2.4

### C14H23F4N3OS (±0.3 kcal/mol)

isomer,relative enthalpy (kcal/mol)
CC[C@@]1(NN)NCC[C@@]23CC[C@H](F)[C@@]2(OC(F)(F)F)CSC[C@@H]13,0.0
CC[C@@]1(NN)NCC[C@@]23CC[C@H](F)[C@]2(OC(F)(F)F)CSC[C@@H]13,1.9
CC[C@@]1(NN)NCC[C@@]23CC[C@@H](F)[C@]2(OC(F)(F)F)CSC[C@H]13,4.3
CC[C@@]1(NN)NCC[C@@]23CC[C@H](F)[C@@]2(OC(F)(F)F)CSC[C@H]13,16.6

### C6H11ClO (±0.18 kcal/mol)

isomer,relative enthalpy (kcal/mol)
CC[C@@H]1CO[C@@H](Cl)C1,0.0
CC[C@@H]1CO[C@H](Cl)C1,0.5

### C9H11BrN6O5S (±0.9 kcal/mol)

isomer,relative enthalpy (kcal/mol)
C[C@@H](NC(=O)CBr)n1nnnc1C(=O)O[C@@H](C#N)S(C)(=O)=O,0.0
CS(=O)(=O)c1c(Oc2nnno2)nnc(CCOCN)c1Br,70.6
C=C[C@@](c1cnsn1)([C@@H](N)[N+](=O)[O-])[C@@](Br)(NC(C)=O)[N+](=O)[O-],95.5

### C13H14O2 (±0.2 kcal/mol)

isomer,relative enthalpy (kcal/mol)
C=C[C@@H](C#CC)OC/C=C/c1ccco1,0.0
C=C[C@@H](C#CC)OC/C=C\c1ccco1,1.8

### C6H6N8O2 (±0.7 kcal/mol)

isomer,relative enthalpy (kcal/mol)
COC(=O)c1nc(/N=C/c2nnn[nH]2)n[nH]1,0.0
NNc1nccc(NC(=O)c2nnon2)n1,23.5
O=C(Nc1cn[nH]n1)c1cn(/C=N\O)nn1,30.1

### C3H3N3O5S (±0.5 kcal/mol)

isomer,relative enthalpy (kcal/mol)
NS(=O)(=O)c1ncc([N+](=O)[O-])o1,0.0
CS(=O)(=O)c1nc([N+](=O)[O-])no1,28.9

### C6H13N3O (±0.2 kcal/mol)

isomer,relative enthalpy (kcal/mol)
C=C[C@@H]1CN[C@@](O)(NN)C1,0.0
C=C[C@@H]1CN[C@](O)(NN)C1,0.6